Enthalpies of isomers (calculated, isolated molecules, 298.15 K)

C12H17NO2 (±3 kJ/mol)

isomer: ΔH relative to the lowest isomer listed (kJ/mol)
- COc1ccc(/C=C/[C@H](O)N(C)C)cc1: 168
- COc1ccc(/C=C\OCN(C)C)cc1: 199
- CC(C)COC(=O)[C@H](N)c1ccccc1: 0
- CCC(=O)N(C)Cc1ccc(OC)cc1: 54

C9H17N7O2 (±3 kJ/mol)

- CN(C)[C@H]1CNCC[C@]1(O)NC(=O)n1ncnn1: 31
- CN[C@H]1CN[C@@H](N(C)c2nnn[nH]2)[C@@H]1C(=O)OC: 55
- NC(=O)NN[C@H]1CCC[C@H](OCc2cn[nH]n2)N1: 0

C11H13NO (±1 kJ/mol)

- Cc1ccc(N2C[C@H]2[C@H]2CO2)cc1: 1
- Cc1ccc(N2C[C@H]2[C@@H]2CO2)cc1: 0

C7H7Cl (±1.5 kJ/mol)

- Cc1ccccc1Cl: 0
- Cl[C@H]1[C@@H]2C=CC=C[C@H]12: 168
- Cc1ccc(Cl)cc1: 4
- C#CC[C@H]1C=C(Cl)C1: 321
- CC#C[C@H]1C=C(Cl)C1: 310
- Cc1cccc(Cl)c1: 3

C14H25NS2 (±1.1 kJ/mol)

- C1CC[C@H]2CC[C@H]3CCSCS[C@@H]3N[C@H]2CC1: 0
- C1CC[C@H]2CC[C@H]3CCSCS[C@H]3N[C@H]2CC1: 9
- C1CC[C@H]2CC[C@H]3CCSCS[C@H]3N[C@@H]2CC1: 5
- C1CC[C@H]2CC[C@H]3CCSCS[C@@H]3N[C@@H]2CC1: 11

C6H16N2Si (±1.7 kJ/mol)

- C/N=C(\N)C[Si](C)(C)C: 0
- C[Si](C)(C)[C@H]1CNCN1: 60
- C[Si](C)(C)[C@H]1C[N@]1CN: 124
- CN(C)/C=C/N(C)C[SiH3]: 284
- CN(C)CN(C)/C=C/[SiH3]: 239
- C[Si](C)(C)CC(=N)CN: 19